# Reaction enthalpies from bond strengths, calculated (isolated molecules, 298.15 K, bond dissociation enthalpies in kJ/mol, from a machine-learned potential, ±2 kJ/mol)

Fc1nnnn1C(F)F + hydrogen bromide, Br -> FC(F)Br + Fc1nnn[nH]1; broken C-N in Fc1nnnn1C(F)F 389.5, Br-H in hydrogen bromide, Br 364.7; formed C-Br in FC(F)Br 292.7, N-H in Fc1nnn[nH]1 442.2; ΔH 754.2 - 734.9 = 19.3 kJ/mol